Calculated geometry (gas phase, Å, at the energy minimum)

36
C11H21NO3
H 1.078 0.135 2.487
H 2.038 -2.107 0.696
H -1.789 1.555 1.561
C 3.075 1.579 -2.120
H -3.877 0.340 2.206
C 2.535 0.412 0.782
N 1.823 1.580 -1.378
H 3.107 2.438 -2.786
H -2.922 -0.842 -1.484
O -1.873 -0.318 0.683
H -0.001 -3.402 1.044
C 1.344 -1.757 1.463
H 1.044 1.561 -2.025
H 2.701 1.437 1.113
C 0.445 0.349 0.344
H -4.237 1.887 1.430
H 3.905 1.667 -1.419
C 1.316 -0.229 1.489
H -1.696 -1.845 -2.286
O -0.987 -0.084 -1.444
C -0.026 -2.319 1.143
O -0.461 -1.835 -0.129
C 1.707 0.421 -0.523
H 1.844 -0.522 -1.068
C -3.814 0.896 1.273
H -2.212 -0.311 -3.027
H -0.760 -2.053 1.905
C -2.377 1.005 0.821
H 1.697 -2.147 2.420
H 3.471 -0.144 0.803
H 3.230 0.668 -2.712
H 0.137 1.368 0.572
H -4.411 0.377 0.524
C -2.018 -0.825 -2.091
H -2.305 1.531 -0.133
C -0.733 -0.469 -0.135

Structure: CCO[C@]1(OC)OCC[C@H]2C[C@H](NC)[C@H]21

36
C11H21NO3
H 2.643 1.430 -2.805
O -1.101 -1.661 0.844
H -1.654 2.158 0.270
H 0.385 -1.554 2.766
H -2.003 -2.139 -2.334
H -0.030 1.882 -1.842
C -1.965 -2.182 -0.172
C -1.261 -2.288 -1.545
H -1.675 0.291 -1.120
H -2.652 2.197 1.737
H 2.580 -0.359 2.746
C 0.437 -0.466 2.733
C -1.749 1.788 1.294
H -0.822 -3.276 -1.681
H 2.164 2.816 -1.820
H -2.851 -1.548 -0.240
H 3.525 1.787 -1.325
C 1.737 0.042 3.305
C -0.211 -1.195 -1.554
H 1.645 1.110 -0.060
H -2.276 -3.156 0.195
C 0.177 -0.216 -2.686
O -1.885 0.379 1.327
H 1.066 -0.436 -3.271
H -0.880 2.116 1.867
C 0.322 0.876 -1.578
C -0.677 0.019 -0.763
C -0.808 -0.294 0.718
H -0.423 -0.067 3.274
O 0.385 -0.034 1.370
H 0.709 -1.549 -1.092
H 1.778 1.129 3.262
N 1.666 0.884 -1.044
H -0.667 -0.002 -3.343
H 1.833 -0.266 4.346
C 2.536 1.783 -1.779

Structure: CCO[C@]1(OC)OCC[C@H]2C[C@H](NC)[C@@H]21

18
C6H8N2O2
H -0.409 -3.004 0.823
C -0.647 -2.061 -1.076
H 1.964 1.730 1.474
H 0.994 3.855 1.681
O -1.299 -2.336 -2.066
O 0.613 3.255 1.039
C 0.258 1.024 0.433
C 0.890 1.921 1.442
H 0.471 1.709 2.428
H -0.269 -4.093 -0.588
N 0.295 -0.283 0.426
C -0.900 0.453 -1.346
H -1.494 0.553 -2.235
C -0.033 -3.111 -0.194
N -0.452 1.517 -0.617
H -0.596 2.496 -0.792
C -0.431 -0.656 -0.689
H 1.046 -2.966 -0.143

Structure: CC(=O)c1c[nH]c(CO)n1